Computed tautomeric equilibria (isolated molecules, 298.15 K, ±1.4 to 4 kJ/mol):

tautomer A: tautomer B, ΔH (A to B) (kJ/mol), ΔG (A to B) (kJ/mol), B at equilibrium (%)
- CC(C)=c1cnc(=CO)cn1: CC(C)c1cnc(C=O)cn1, -69.1, -68.0, >99
- CC(C)=C1C=NC(C=O)C=N1: CC(C)c1cnc(C=O)cn1, -104.5, -102.0, >99
- CC(C)=C1C=NC(C=O)=CN1: CC(C)c1cnc(C=O)cn1, -69.8, -67.3, >99
- CC(=O)C=C1C=CNC=C1: C=C(O)Cc1ccncc1, -1.2, 1.0, 40
- CC(=O)Cc1ccncc1: C=C(O)Cc1ccncc1, 45.8, 48.3, <1
- C=C(O)C=C1C=CNC=C1: C=C(O)Cc1ccncc1, -66.9, -66.7, >99
- CC(O)=Cc1ccncc1: C=C(O)Cc1ccncc1, 17.8, 17.0, <1
- C1=NC(=CCc2cc(NCc3nnns3)cs2)NN1: c1nnc(CCc2cc(NCc3nnns3)cs2)[nH]1, -123.1, -123.2, >99
- C1=NNC(=CCc2cc(NCc3nnns3)cs2)N1: c1nnc(CCc2cc(NCc3nnns3)cs2)[nH]1, -108.8, -103.0, >99
- c1nc(CCc2cc(NCc3nnns3)cs2)n[nH]1: c1nnc(CCc2cc(NCc3nnns3)cs2)[nH]1, 20.7, 20.3, <1
- c1n[nH]c(CCc2cc(NCc3nnns3)cs2)n1: c1nnc(CCc2cc(NCc3nnns3)cs2)[nH]1, 17.7, 19.8, <1
- CCc1cnn[nH]1: CCc1cn[nH]n1, -16.3, -16.0, >99
- CCc1c[nH]nn1: CCc1cn[nH]n1, -14.3, -14.3, >99
- CC(C)CCC(CO)=C(O)O: CC(C)CCC(CO)C(=O)O, -94.6, -95.5, >99
- C=C(O)N=C1CC=C(C#N)O1: CC(=O)Nc1ccc(C#N)o1, -132.2, -135.6, >99
- CC(=O)N=C1CC=C(C#N)O1: CC(=O)Nc1ccc(C#N)o1, -59.2, -61.0, >99
- CC(O)=Nc1ccc(C#N)o1: CC(=O)Nc1ccc(C#N)o1, -32.2, -35.0, >99
- CCCN=C(O)OCCc1ccccc1: CCCNC(=O)OCCc1ccccc1, -81.9, -83.9, >99
- NC(=O)c1nc2cc(N)ccc2[nH]1: NC(=O)c1nc2ccc(N)cc2[nH]1, -3.1, -3.1, 78
- NC(=O)C1=NC2=CC=C(N)CC2=N1: NC(=O)c1nc2ccc(N)cc2[nH]1, -138.6, -134.6, >99
- N=C1C=c2[nH]c(C(N)=O)nc2=CC1: NC(=O)c1nc2ccc(N)cc2[nH]1, -136.1, -133.5, >99
- N=C1C=Cc2[nH]c(C(=N)O)nc2C1: NC(=O)c1nc2ccc(N)cc2[nH]1, -138.5, -139.2, >99
- NCNC(O)=NCO: NCNC(=O)NCO, -63.8, -63.6, >99
- NCN=C(O)NCO: NCNC(=O)NCO, -51.1, -53.3, >99
- C=C(O)Nc1cnnnc1N=CC12CCNCSC1CCSC2: CC(=O)Nc1cnnnc1N=CC12CCNCSC1CCSC2, -107.1, -109.5, >99
- C=C(O)N=c1cn[nH]nc1N=CC12CCNCSC1CCSC2: CC(=O)Nc1cnnnc1N=CC12CCNCSC1CCSC2, -124.4, -127.1, >99
- CC(O)=Nc1cnnnc1N=CC12CCNCSC1CCSC2: CC(=O)Nc1cnnnc1N=CC12CCNCSC1CCSC2, -50.3, -54.9, >99
- CC(=O)N=c1cn[nH]nc1N=CC12CCNCSC1CCSC2: CC(=O)Nc1cnnnc1N=CC12CCNCSC1CCSC2, -66.4, -65.6, >99
- O=C(O)C(O)=Cc1ccncc1: O=C(O)C(=O)Cc1ccncc1, 2.7, 0.8, 42
- O=C(O)C(=O)C=C1C=CNC=C1: O=C(O)C(=O)Cc1ccncc1, -21.7, -23.5, >99
- O=NCc1c(Cc2ccc3cnoc3c2)cccc1B(O)O: ON=Cc1c(Cc2ccc3cnoc3c2)cccc1B(O)O, -81.0, -77.7, >99